# Bonds broken and formed, computed (isolated molecules, 298.15 K, bond dissociation enthalpies in kcal/mol, ±0.5 kcal/mol)

CC(=O)c1ccncn1 + hydrogen peroxide (OO) -> O=C(O)c1ccncn1 + methanol (CO): ΔH -65.2 kcal/mol
  broken: C-C in CC(=O)c1ccncn1 89.6, O-O in hydrogen peroxide (OO) 50.1
  formed: C-O in O=C(O)c1ccncn1 113.1, C-O in methanol (CO) 91.8

C[Si](C)(C)CCC=O + hydrogen peroxide (OO) -> water (O) + C[Si](C)(C)C(O)CC=O: ΔH -61.5 kcal/mol
  broken: H-C in C[Si](C)(C)CCC=O 97.8, O-O in hydrogen peroxide (OO) 50.1
  formed: H-O in water (O) 118.6, C-O in C[Si](C)(C)C(O)CC=O 90.8

CCCC(O)CN(C)C + chloromethane (CCl) -> trimethylamine (CN(C)C) + CCCC(O)CCl: ΔH 0.6 kcal/mol
  broken: N-C in CCCC(O)CN(C)C 82.5, C-Cl in chloromethane (CCl) 83.6
  formed: N-C in trimethylamine (CN(C)C) 78.8, C-Cl in CCCC(O)CCl 86.7